# Bonds broken and formed (calculated, isolated molecules, 298.15 K, bond dissociation enthalpies in kJ/mol, ±2 kJ/mol)

COC(=O)c1c[nH]c(C(C)(C)C)n1 + ClCl (chlorine) → CC(C)(C)c1nc(C(=O)OCCl)c[nH]1 + Cl (hydrogen chloride): ΔH -118.8 kJ/mol
  broken: C-H in COC(=O)c1c[nH]c(C(C)(C)C)n1 413.5, Cl-Cl in ClCl (chlorine) 242.0
  formed: C-Cl in CC(C)(C)c1nc(C(=O)OCCl)c[nH]1 343.2, H-Cl in Cl (hydrogen chloride) 431.1

COC(=O)c1c[nH]c(C2CC2)n1 + ClCl (chlorine) → Cl (hydrogen chloride) + COC(=O)c1c[nH]c(C2(Cl)CC2)n1: ΔH -122.1 kJ/mol
  broken: H-C in COC(=O)c1c[nH]c(C2CC2)n1 420.7, Cl-Cl in ClCl (chlorine) 242.0
  formed: H-Cl in Cl (hydrogen chloride) 431.1, C-Cl in COC(=O)c1c[nH]c(C2(Cl)CC2)n1 353.7

COC(=O)c1c[nH]c(C=O)n1 + ClCl (chlorine) → O=Cc1nc(C(=O)OCCl)c[nH]1 + Cl (hydrogen chloride): ΔH -117.0 kJ/mol
  broken: C-H in COC(=O)c1c[nH]c(C=O)n1 415.2, Cl-Cl in ClCl (chlorine) 242.0
  formed: C-Cl in O=Cc1nc(C(=O)OCCl)c[nH]1 343.1, H-Cl in Cl (hydrogen chloride) 431.1